Conformers of C=CCN/C=C\S, computed (gas phase, atoms numbered as in the SMILES, hydrogens last, machine-learned potential, ±0.4 kJ/mol):

conformer: shape, ΔE (kJ/mol)
1: C1-C2-C3-N4 1°; C2-C3-N4-C5 76°; C3-N4-C5-C6 -156°; C5-C6-S7-H16 -82°, 0.0
2: C1-C2-C3-N4 123°; C2-C3-N4-C5 163°; C3-N4-C5-C6 154°; C5-C6-S7-H16 85°, 3.0
3: C1-C2-C3-N4 125°; C2-C3-N4-C5 -66°; C3-N4-C5-C6 -155°; C5-C6-S7-H16 -85°, 3.4
4: C1-C2-C3-N4 121°; C2-C3-N4-C5 164°; C3-N4-C5-C6 153°; C5-C6-S7-H16 -116°, 4.0
5: C1-C2-C3-N4 7°; C2-C3-N4-C5 -163°; C3-N4-C5-C6 -154°; C5-C6-S7-H16 -87°, 4.1